Isomers (computed, gas phase, 298.15 K)

C11H11NO4S (±3 kJ/mol):

isomer: enthalpy above the lowest of these (kJ/mol)
- CSCC(=O)C(=O)Cc1ccc([N+](=O)[O-])cc1: 305
- CS(=O)(=O)[C@H](Cc1ccc(C#N)cc1)C(=O)O: 12
- COC(=O)c1c[nH]c2cc(S(C)(=O)=O)ccc12: 0
- CC(=O)COC(=S)Cc1ccc([N+](=O)[O-])cc1: 321
- O=C(Cc1ccc([N+](=O)[O-])cc1)SC[C@H]1CO1: 382
- C=CC(=O)c1ccc(S(C)(=O)=O)c(/C=N/O)c1: 277

C8H18ClNSSi (±0.9 kJ/mol):

- C[Si](C)(C)[C@H]1C[C@@H](Cl)CN[C@@H]1S: 3
- C[Si](C)(C)[C@H]1C[C@H](Cl)CN[C@@H]1S: 6
- C[Si](C)(C)[C@H]1C[C@H](Cl)CN[C@H]1S: 4
- C[Si](C)(C)[C@H]1C[C@@H](Cl)CN[C@H]1S: 0

C9H13F3O2 (±3 kJ/mol):

- FC(F)(F)O[C@H]1OC[C@@H]2CCCC[C@@H]21: 58
- CC(C)(C)/C=C/C(=O)COC(F)(F)F: 123
- CC(C)(C)/C(O)=C/C(=O)CC(F)(F)F: 44
- C=CCC[C@H](C)OC(=O)CC(F)(F)F: 81
- COC(=O)[C@@H]1CC[C@@H](C(F)(F)F)CC1: 0
- FC(F)(F)O[C@H]1CC[C@H]2COCC[C@H]21: 89

C6H6F3NO4 (±1 kJ/mol):

- O=C(C[C@H]1CO1)O/N=C/OC(F)(F)F: 6
- O=C(C[C@H]1CO1)O/N=C\OC(F)(F)F: 0